# Conformers (calculated, gas phase, atoms numbered as in the SMILES, hydrogens last, from a machine-learned potential, ±0.1 kcal/mol)

## COC(=O)[C@H]1CCN(NC(C)=O)C1

conformer: shape, relative energy (kcal/mol)
1: C1-O2-C3-O4 1°; O2-C3-C5-C6 86°; C7-N8-N9-C10 -67°; N8-N9-C10-C11 -180°, 0.00
2: C1-O2-C3-O4 -1°; O2-C3-C5-C6 169°; C7-N8-N9-C10 -113°; N8-N9-C10-C11 -7°, 0.09
3: C1-O2-C3-O4 0°; O2-C3-C5-C6 177°; C7-N8-N9-C10 -68°; N8-N9-C10-C11 -179°, 0.14
4: C1-O2-C3-O4 1°; O2-C3-C5-C6 94°; C7-N8-N9-C10 -129°; N8-N9-C10-C11 8°, 0.32
5: C1-O2-C3-O4 -1°; O2-C3-C5-C6 179°; C7-N8-N9-C10 62°; N8-N9-C10-C11 179°, 0.54

## COC(=O)[C@H]1CCN(O)C1

1: C1-O2-C3-O4 0°; O2-C3-C5-C6 120°; C7-N8-O9-H19 128°, 0.00
2: C1-O2-C3-O4 -1°; O2-C3-C5-C6 177°; C7-N8-O9-H19 -124°, 0.76
3: C1-O2-C3-O4 -2°; O2-C3-C5-C6 -170°; C7-N8-O9-H19 -126°, 0.78
4: C1-O2-C3-O4 1°; O2-C3-C5-C6 -46°; C7-N8-O9-H19 129°, 0.82
5: C1-O2-C3-O4 1°; O2-C3-C5-C6 35°; C7-N8-O9-H19 -135°, 1.15

## COC(=O)[C@H]1CCN(SC)C1

1: C1-O2-C3-O4 -1°; O2-C3-C5-C6 161°; C7-N8-S9-C10 63°, 0.00
2: C1-O2-C3-O4 -1°; O2-C3-C5-C6 170°; C7-N8-S9-C10 65°, 0.05
3: C1-O2-C3-O4 -1°; O2-C3-C5-C6 171°; C7-N8-S9-C10 -119°, 1.00
4: C1-O2-C3-O4 1°; O2-C3-C5-C6 -43°; C7-N8-S9-C10 65°, 1.02